**Isomers, calculated (gas phase, 298.15 K)**

C9H17N3O (±1 kJ/mol)

| isomer | ΔH relative to the lowest isomer listed (kJ/mol) |
| --- | --- |
| C1NC[C@@H]2C[C@H]3OCN[C@@H]3C[C@@H]2N1 | 22 |
| C1NC[C@@H]2C[C@@H]3OCN[C@@H]3C[C@@H]2N1 | 20 |
| C1NC[C@@H]2C[C@@H]3OCN[C@H]3C[C@H]2N1 | 9 |
| C1NC[C@@H]2C[C@@H]3OCN[C@@H]3C[C@H]2N1 | 0 |

C7H18O2Si (±1.9 kJ/mol)

| isomer | ΔH relative to the lowest isomer listed (kJ/mol) |
| --- | --- |
| COCCOC[Si](C)(C)C | 120 |
| C[Si](C)(C)COCCCO | 66 |
| COC[SiH2]OCC(C)(C)C | 64 |
| CC(C)(C)CO[SiH2]CCO | 0 |

C7H12S (±1.5 kJ/mol)

| isomer | ΔH relative to the lowest isomer listed (kJ/mol) |
| --- | --- |
| CCCC#CCSC | 119 |
| CC#CCCCSC | 114 |
| CC(C)(C)C#CCS | 105 |
| C1CS[C@@H]2CC[C@@H]2C1 | 19 |
| C=C[C@@H]1CCC[C@H]1S | 8 |
| C=C[C@@H]1CCCCS1 | 0 |

C11H18N2O4S (±1.2 kJ/mol)

| isomer | ΔH relative to the lowest isomer listed (kJ/mol) |
| --- | --- |
| CC(C)[C@@H]1C[C@H](O)CC[C@@H]1S(=O)(=O)c1ncon1 | 8 |
| CC(C)[C@@H]1C[C@@H](O)CC[C@@H]1S(=O)(=O)c1ncon1 | 4 |
| CC(C)[C@@H]1C[C@@H](O)CC[C@H]1S(=O)(=O)c1ncon1 | 1 |
| CC(C)[C@@H]1C[C@H](O)CC[C@H]1S(=O)(=O)c1ncon1 | 0 |

C13H25ClN2O (±1.1 kJ/mol)

| isomer | ΔH relative to the lowest isomer listed (kJ/mol) |
| --- | --- |
| CN([C@@H]1CC[C@]2(O)CCN[C@@H]2[C@@H]1Cl)C(C)(C)C | 12 |
| CN([C@@H]1CC[C@@]2(O)CCN[C@@H]2[C@@H]1Cl)C(C)(C)C | 9 |
| CN([C@@H]1CC[C@@]2(O)CCN[C@H]2[C@H]1Cl)C(C)(C)C | 8 |
| CN([C@@H]1CC[C@@]2(O)CCN[C@@H]2[C@H]1Cl)C(C)(C)C | 0 |

C6H10BrClFNO (±0.9 kJ/mol)

| isomer | ΔH relative to the lowest isomer listed (kJ/mol) |
| --- | --- |
| ON(CF)[C@@H]1CC[C@](Cl)(Br)C1 | 1 |
| ON(CF)[C@@H]1CC[C@@](Cl)(Br)C1 | 0 |

C17H21ClO3S3 (±1.4 kJ/mol)

| isomer | ΔH relative to the lowest isomer listed (kJ/mol) |
| --- | --- |
| O=C[C@@H](S[C@@H]1CCS[C@]1(Cl)CCO)[C@@H]1c2ccccc2CO[C@@H]1S | 14 |
| O=C[C@@H](S[C@@H]1CCS[C@@]1(Cl)CCO)[C@H]1c2ccccc2CO[C@@H]1S | 1 |
| O=C[C@@H](S[C@@H]1CCS[C@]1(Cl)CCO)[C@@H]1c2ccccc2CO[C@H]1S | 0 |
| O=C[C@@H](S[C@@H]1CCS[C@@]1(Cl)CCO)[C@H]1c2ccccc2CO[C@H]1S | 0 |

C3H7O7P (±2 kJ/mol)

| isomer | ΔH relative to the lowest isomer listed (kJ/mol) |
| --- | --- |
| O=C(O)[C@@H](CO)OP(=O)(O)O | 1 |
| O=C(O)[C@@H](O)COP(=O)(O)O | 0 |